**Conformers of CC(C)(CNS(=O)(=O)c1ccccn1)[C@@H]1CCc2cncnc21, computed (isolated molecules, atoms numbered as in the SMILES, hydrogens last, ±0.4 kJ/mol)**

| conformer | shape | energy above the lowest (kJ/mol) |
| --- | --- | --- |
| 1 | C1-C2-C4-N5 63°; C2-C4-N5-S6 154°; C4-N5-S6-O7 -51°; N5-S6-C9-C10 -136°; C1-C2-C15-C16 -168° | 0.00 |
| 2 | C1-C2-C4-N5 -79°; C2-C4-N5-S6 126°; C4-N5-S6-O7 -42°; N5-S6-C9-C10 126°; C1-C2-C15-C16 -65° | 1.41 |
| 3 | C1-C2-C4-N5 55°; C2-C4-N5-S6 -139°; C4-N5-S6-O7 -165°; N5-S6-C9-C10 118°; C1-C2-C15-C16 76°; hydrogen bond N5-H···N22 1.86 Å | 4.47 |
| 4 | C1-C2-C4-N5 -171°; C2-C4-N5-S6 -130°; C4-N5-S6-O7 -177°; N5-S6-C9-C10 138°; C1-C2-C15-C16 -158° | 7.52 |